# Isomers of C12H15FN6OS, calculated (gas phase, 298.15 K, from a machine-learned potential, ±0.3 kcal/mol)

| isomer | ΔH relative to the lowest isomer listed (kcal/mol) |
| --- | --- |
| CC(C)[C@@]1(Cc2cnn[nH]2)Sc2nnccc2[C@@]1(F)NO | 0.0 |
| CC(C)[C@@]1(Cc2cnn[nH]2)Sc2nnccc2[C@]1(F)NO | 2.4 |